## Vibrations of CCC(=C=O)OC(C)=O, C6H8O3, computed (gas phase, harmonic)

Vibrational wavenumbers, cm⁻¹: 25, 57, 77, 91, 109, 171, 248, 263, 371, 390, 456, 510, 597, 618, 673, 777, 799, 893, 984, 1026, 1071, 1082, 1092, 1231, 1242, 1274, 1356, 1408, 1416, 1431, 1478, 1480, 1487, 1503, 1511, 1830, 2193, 3034, 3045, 3068, 3083, 3120, 3135, 3143, 3185
Zero-point energy: 3.598 eV
Entropy at 298.15 K (vibrations below 60 cm^-1 counted as 60): 423.5 J/(mol K)
Rotational constants (GHz): 1.976, 1.336, 0.975